Relaxed molecules: calculated positions (Å); atoms in the order of the SMILES, hydrogens last

atom x y z
O1 1.743 -1.781 0.350
C2 2.438 -0.797 0.390
O3 3.760 -0.860 0.652
C4 2.024 0.604 0.172
C5 0.764 1.005 -0.060
C6 -0.429 0.166 -0.134
N7 -1.545 0.726 -0.399
C8 -2.705 -0.137 -0.479
O9 -3.761 0.404 0.267
H10 3.965 -1.794 0.784
H11 2.818 1.334 0.212
H12 0.574 2.060 -0.211
H13 -0.328 -0.903 0.043
H14 -2.968 -0.222 -1.538
H15 -2.519 -1.135 -0.074
H16 -3.832 1.331 0.025

Bonds of each atom but hydrogen, with their lengths:
O1: C2 1.205
C2: O1 1.205, O3 1.349, C4 1.477
O3: C2 1.349, H10 0.965
C4: C2 1.477, C5 1.342, H11 1.079
C5: C4 1.342, C6 1.460, H12 1.083
C6: C5 1.460, N7 1.276, H13 1.088
N7: C6 1.276, C8 1.448
C8: N7 1.448, O9 1.402, H14 1.094, H15 1.093
O9: C8 1.402, H16 0.961

Double bonds: O1=C2, C4=C5, C6=N7

SMILES: O=C(O)/C=C\C=N\CO

---

atom x y z
C1 -0.826 2.080 1.821
C2 -0.550 0.592 2.011
C3 0.125 0.366 3.360
C4 0.260 -0.025 0.837
N5 0.429 -1.449 1.103
C6 1.572 0.677 0.787
N7 2.596 1.215 0.797
C8 -0.499 0.204 -0.483
C9 -0.089 -0.519 -1.785
C10 -0.594 -1.964 -1.832
C11 1.417 -0.477 -2.039
C12 -0.784 0.239 -2.919
H13 0.106 2.641 1.737
H14 -1.365 2.462 2.686
H15 -1.431 2.283 0.940
H16 -1.496 0.046 2.000
H17 0.207 -0.690 3.616
H18 1.121 0.812 3.379
H19 -0.463 0.838 4.145
H20 0.937 -1.581 1.968
H21 0.990 -1.876 0.378
H22 -0.456 1.276 -0.684
H23 -1.547 -0.038 -0.283
H24 -1.670 -1.998 -1.657
H25 -0.401 -2.385 -2.819
H26 -0.126 -2.611 -1.095
H27 1.988 -1.036 -1.297
H28 1.791 0.547 -2.035
H29 1.635 -0.915 -3.015
H30 -0.586 -0.242 -3.878
H31 -0.428 1.269 -2.975
H32 -1.864 0.261 -2.769

Bonds of each atom but hydrogen, with their lengths:
C1: C2 1.525, H13 1.091, H14 1.088, H15 1.088
C2: C1 1.525, C3 1.525, C4 1.554, H16 1.092
C3: C2 1.525, H17 1.090, H18 1.091, H19 1.088
C4: C2 1.554, N5 1.458, C6 1.489, C8 1.540
N5: C4 1.458, H20 1.012, H21 1.011
C6: C4 1.489, N7 1.157
N7: C6 1.157
C8: C4 1.540, C9 1.545, H22 1.092, H23 1.094
C9: C8 1.545, C10 1.531, C11 1.528, C12 1.531
C10: C9 1.531, H24 1.091, H25 1.090, H26 1.087
C11: C9 1.528, H27 1.090, H28 1.090, H29 1.092
C12: C9 1.531, H30 1.091, H31 1.091, H32 1.091

Triple bond: C6#N7

SMILES: CC(C)[C@](N)(C#N)CC(C)(C)C